# Conformers, computed (isolated molecules, atoms numbered as in the SMILES, hydrogens last, from a machine-learned potential, ±0.4 kJ/mol)

## C=C(CO/C=C\c1ccc(Cl)cc1)P(C)C

| conformer | shape | ΔE (kJ/mol) |
| --- | --- | --- |
| 1 | C1-C2-C3-O4 -112°; C2-C3-O4-C5 67°; C3-O4-C5-C6 -168°; C5-C6-C7-C8 -9°; C1-C2-P14-C15 -117° | 0.00 |
| 2 | C1-C2-C3-O4 -7°; C2-C3-O4-C5 -79°; C3-O4-C5-C6 162°; C5-C6-C7-C8 -174°; C1-C2-P14-C15 -141° | 0.00 |
| 3 | C1-C2-C3-O4 -121°; C2-C3-O4-C5 -165°; C3-O4-C5-C6 -174°; C5-C6-C7-C8 8°; C1-C2-P14-C15 -154° | 0.39 |
| 4 | C1-C2-C3-O4 10°; C2-C3-O4-C5 -169°; C3-O4-C5-C6 -174°; C5-C6-C7-C8 -174°; C1-C2-P14-C15 121° | 3.14 |

## C=C(CO/C=C/c1ccc(Cl)cc1)S(C)(=O)=O

| conformer | shape | ΔE (kJ/mol) |
| --- | --- | --- |
| 1 | C1-C2-C3-O4 -113°; C2-C3-O4-C5 -179°; C3-O4-C5-C6 1°; C5-C6-C7-C8 -156°; C1-C2-S14-C15 109° | 0.00 |
| 2 | C1-C2-C3-O4 -22°; C2-C3-O4-C5 -77°; C3-O4-C5-C6 2°; C5-C6-C7-C8 -159°; C1-C2-S14-C15 -118° | 1.62 |
| 3 | C1-C2-C3-O4 -23°; C2-C3-O4-C5 -77°; C3-O4-C5-C6 2°; C5-C6-C7-C8 1°; C1-C2-S14-C15 -120° | 2.04 |
| 4 | C1-C2-C3-O4 127°; C2-C3-O4-C5 -75°; C3-O4-C5-C6 0°; C5-C6-C7-C8 158°; C1-C2-S14-C15 -112° | 3.64 |

## C=C(CO/C=C\c1ccc(Cl)cc1)S(C)(=O)=O

| conformer | shape | ΔE (kJ/mol) |
| --- | --- | --- |
| 1 | C1-C2-C3-O4 -118°; C2-C3-O4-C5 70°; C3-O4-C5-C6 -165°; C5-C6-C7-C8 -10°; C1-C2-S14-C15 106° | 0.00 |
| 2 | C1-C2-C3-O4 -119°; C2-C3-O4-C5 -111°; C3-O4-C5-C6 171°; C5-C6-C7-C8 -173°; C1-C2-S14-C15 102° | 1.19 |
| 3 | C1-C2-C3-O4 116°; C2-C3-O4-C5 155°; C3-O4-C5-C6 178°; C5-C6-C7-C8 -7°; C1-C2-S14-C15 -107° | 3.47 |
| 4 | C1-C2-C3-O4 -127°; C2-C3-O4-C5 174°; C3-O4-C5-C6 147°; C5-C6-C7-C8 -32°; C1-C2-S14-C15 102° | 5.12 |

## C=C(CO/C=C/c1ccc(F)cc1)C(C)=O

| conformer | shape | ΔE (kJ/mol) |
| --- | --- | --- |
| 1 | C1-C2-C3-O4 1°; C2-C3-O4-C5 179°; C3-O4-C5-C6 1°; C5-C6-C7-C8 -156°; C1-C2-C14-C15 -1° | 0.00 |
| 2 | C1-C2-C3-O4 -2°; C2-C3-O4-C5 -83°; C3-O4-C5-C6 5°; C5-C6-C7-C8 7°; C1-C2-C14-C15 -2° | 3.36 |
| 3 | C1-C2-C3-O4 -4°; C2-C3-O4-C5 -81°; C3-O4-C5-C6 5°; C5-C6-C7-C8 157°; C1-C2-C14-C15 0° | 3.46 |
| 4 | C1-C2-C3-O4 -1°; C2-C3-O4-C5 180°; C3-O4-C5-C6 -175°; C5-C6-C7-C8 -163°; C1-C2-C14-C15 0° | 7.39 |
| 5 | C1-C2-C3-O4 -107°; C2-C3-O4-C5 -175°; C3-O4-C5-C6 -4°; C5-C6-C7-C8 153°; C1-C2-C14-C15 11° | 8.12 |

## C=C(CO/C=C\c1ccc(F)cc1)C(C)=O

| conformer | shape | ΔE (kJ/mol) |
| --- | --- | --- |
| 1 | C1-C2-C3-O4 -3°; C2-C3-O4-C5 -82°; C3-O4-C5-C6 163°; C5-C6-C7-C8 -175°; C1-C2-C14-C15 0° | 0.00 |
| 2 | C1-C2-C3-O4 -3°; C2-C3-O4-C5 -82°; C3-O4-C5-C6 166°; C5-C6-C7-C8 -177°; C1-C2-C14-C15 0° | 0.12 |
| 3 | C1-C2-C3-O4 4°; C2-C3-O4-C5 -169°; C3-O4-C5-C6 -171°; C5-C6-C7-C8 7°; C1-C2-C14-C15 -2° | 2.97 |
| 4 | C1-C2-C3-O4 -3°; C2-C3-O4-C5 175°; C3-O4-C5-C6 178°; C5-C6-C7-C8 -8°; C1-C2-C14-C15 2° | 3.14 |

## C=C(CO/C=C\c1ccc(F)cc1)OC(F)(F)F

| conformer | shape | ΔE (kJ/mol) |
| --- | --- | --- |
| 1 | C1-C2-C3-O4 -3°; C2-C3-O4-C5 -81°; C3-O4-C5-C6 167°; C5-C6-C7-C8 2°; C1-C2-O14-C15 -2° | 0.00 |
| 2 | C1-C2-C3-O4 -2°; C2-C3-O4-C5 -82°; C3-O4-C5-C6 162°; C5-C6-C7-C8 -176°; C1-C2-O14-C15 -5° | 0.07 |
| 3 | C1-C2-C3-O4 -118°; C2-C3-O4-C5 71°; C3-O4-C5-C6 -175°; C5-C6-C7-C8 3°; C1-C2-O14-C15 8° | 3.31 |
| 4 | C1-C2-C3-O4 -118°; C2-C3-O4-C5 75°; C3-O4-C5-C6 -151°; C5-C6-C7-C8 -178°; C1-C2-O14-C15 14° | 3.40 |